Vibrations of C=C[C@@H](C=O)Cn1cccc1C(=O)B(O)O, C10H12BNO4, computed (isolated molecules, harmonic)

Harmonic vibrations (cm^-1): 25, 32, 42, 49, 60, 75, 121, 158, 163, 209, 242, 265, 282, 300, 365, 399, 401, 414, 478, 529, 550, 593, 600, 620, 655, 676, 728, 750, 759, 771, 849, 866, 892, 914, 930, 947, 950, 982, 1019, 1030, 1060, 1074, 1077, 1106, 1114, 1154, 1218, 1258, 1265, 1272, 1324, 1335, 1345, 1388, 1408, 1419, 1452, 1459, 1467, 1476, 1486, 1510, 1574, 1609, 1694, 1776, 2926, 3070, 3075, 3145, 3158, 3161, 3240, 3244, 3264, 3281, 3739, 3844
Zero-point energy: 569.2 kJ/mol
Entropy at 298.15 K (vibrations below 60 cm^-1 counted as 60): 537.3 J/(mol K)
Rotational constants (GHz): 0.825, 0.344, 0.288